Geometry, computed (gas phase, Å, at the energy minimum)

**C=C/C=C\C=C/c1ccc(C)cc1, C13H14**

27
C=C/C=C\C=C/c1ccc(C)cc1 C13H14
H -4.5468 1.3714 -4.5060
H -1.4863 -0.5012 -3.4856
H -3.6190 1.3992 -2.2660
C 0.3470 -0.3251 2.5140
C -3.6583 0.8058 -4.2690
C -1.2469 0.7089 0.9309
C 1.1899 0.3798 0.3853
C -1.8750 0.6444 -0.2614
H -2.8719 1.0632 -0.3076
C -1.3690 0.0058 -1.4597
C 4.0421 -1.1927 2.3544
H 1.7635 -1.2258 3.8399
H 4.0809 -2.2781 2.2541
H -0.4714 -0.4155 3.2168
H 4.8131 -0.7716 1.7122
H -3.2013 0.2348 -5.0665
C 2.6833 -0.6725 1.9810
C -1.9464 0.0602 -2.6804
C -3.1364 0.8094 -3.0345
H -0.4726 -0.5910 -1.3547
C 2.4541 -0.0739 0.7443
C 0.1068 0.2437 1.2576
H 1.0501 0.8722 -0.5668
H 3.2791 0.0517 0.0546
C 1.6082 -0.7822 2.8646
H -1.8036 1.1291 1.7610
H 4.2866 -0.9500 3.3875

Rotational constants (GHz): 2.518, 0.293, 0.269

**C=CO[C@H](/C=C/C#N)C(=O)OC, C8H9NO3**

21
C=CO[C@H](/C=C/C#N)C(=O)OC C8H9NO3
C 1.5549 -0.8261 -2.1987
O -0.1610 2.1085 -0.7451
C 1.1660 -1.6038 -1.1901
H -3.1581 0.1609 -1.6585
C 0.7731 0.1623 0.2999
H -2.7742 1.7104 -0.8547
C 0.0555 -0.2933 4.0142
H 1.5897 0.2517 -2.1567
C -0.2894 0.9409 -0.4808
N -0.1372 -0.0831 5.1367
O 0.7606 -1.2165 0.0511
H 1.1345 -2.6799 -1.2675
H 0.2643 -1.6067 2.3212
O -1.3531 0.2002 -0.7622
H -1.9991 1.3038 -2.3970
H 1.7345 0.6005 0.0155
H 0.5541 1.4413 2.0694
H 1.8519 -1.3031 -3.1184
C 0.5330 0.4054 1.7576
C 0.2900 -0.5732 2.6320
C -2.3899 0.8998 -1.4675

Rotational constants (GHz): 1.346, 0.567, 0.463